## Calculated reaction energies (isolated molecules, 298.15 K, machine-learned potential, ±3 kJ/mol)

| reaction | heat of reaction (kJ/mol) | Gibbs energy of reaction (kJ/mol) | log10 K |
| --- | --- | --- | --- |
| OCCc1cc[nH]n1 + nitric acid, O[N+](=O)[O-] -> O=[N+]([O-])c1cc(CCO)n[nH]1 + water, O | -108.4 | -102.4 | 17.9 |
| OCCc1cc[nH]n1 + methane, C -> CCc1cc[nH]n1 + methanol, CO | 34.4 | 22.9 | -4.0 |
| OCCc1cc[nH]n1 -> C=Cc1cc[nH]n1 + water, O | 35.6 | -12.4 | 2.2 |
| OCCc1cc[nH]n1 -> O=CCc1cc[nH]n1 + hydrogen, [H][H] | 80.7 | 40.3 | -7.1 |
| OCCc1cc[nH]n1 + chlorine, ClCl -> OCC(Cl)c1cc[nH]n1 + hydrogen chloride, Cl | -123.0 | -120.2 | 21.1 |
| OCCc1cc[nH]n1 + chlorine, ClCl -> OC(Cl)Cc1cc[nH]n1 + hydrogen chloride, Cl | -147.4 | -144.2 | 25.3 |
| OCCc1cc[nH]n1 + chlorine, ClCl -> OCCc1n[nH]cc1Cl + hydrogen chloride, Cl | -108.8 | -106.8 | 18.7 |
| OCc1cc(O)[nH]n1 -> O=Cc1cc(O)[nH]n1 + hydrogen, [H][H] | 62.3 | 28.2 | -4.9 |
| OCc1cc(O)[nH]n1 + nitric acid, O[N+](=O)[O-] -> O=[N+]([O-])c1c(CO)n[nH]c1O + water, O | -149.3 | -137.0 | 24.0 |
| OCc1cc(O)[nH]n1 + methane, C -> methanol, CO + Cc1cc(O)[nH]n1 | 20.2 | 11.4 | -2.0 |
| OCc1cc(O)[nH]n1 + chlorine, ClCl -> Oc1cc(C(O)Cl)n[nH]1 + hydrogen chloride, Cl | -139.6 | -135.7 | 23.8 |
| OCc1cc(O)[nH]n1 + chlorine, ClCl -> OCc1n[nH]c(O)c1Cl + hydrogen chloride, Cl | -112.3 | -110.7 | 19.4 |
| OCc1cc(S)n[nH]1 + chlorine, ClCl -> OCc1[nH]nc(S)c1Cl + hydrogen chloride, Cl | -110.4 | -110.5 | 19.4 |
| OCc1cc(S)n[nH]1 + nitric acid, O[N+](=O)[O-] -> O=[N+]([O-])c1c(S)n[nH]c1CO + water, O | -128.2 | -119.6 | 20.9 |
| OCc1cc(S)n[nH]1 + chlorine, ClCl -> OC(Cl)c1cc(S)n[nH]1 + hydrogen chloride, Cl | -133.1 | -129.2 | 22.6 |
| OCc1cc(S)n[nH]1 -> O=Cc1cc(S)n[nH]1 + hydrogen, [H][H] | 61.9 | 27.2 | -4.8 |
| OCc1cc(S)n[nH]1 + methane, C -> methanol, CO + Cc1cc(S)n[nH]1 | 18.3 | 7.8 | -1.4 |
| Oc1cc(Br)[nH]n1 + chlorine, ClCl -> Oc1n[nH]c(Br)c1Cl + hydrogen chloride, Cl | -101.3 | -99.9 | 17.5 |
| Oc1cc(Br)[nH]n1 + nitric acid, O[N+](=O)[O-] -> O=[N+]([O-])c1c(O)n[nH]c1Br + water, O | -112.2 | -104.1 | 18.2 |
| Oc1cc(Br)[nH]n1 + hydrogen chloride, Cl -> Oc1cc(Cl)[nH]n1 + hydrogen bromide, Br | 4.8 | 4.8 | -0.8 |
| Oc1cc(S)[nH]n1 + nitric acid, O[N+](=O)[O-] -> O=[N+]([O-])c1c(O)n[nH]c1S + water, O | -126.4 | -116.9 | 20.5 |
| Oc1cc[nH]n1 + nitric acid, O[N+](=O)[O-] -> O=[N+]([O-])c1c[nH]nc1O + water, O | -122.7 | -114.9 | 20.1 |
| Oc1cc[nH]n1 + nitric acid, O[N+](=O)[O-] -> O=[N+]([O-])c1cc(O)n[nH]1 + water, O | -109.6 | -103.9 | 18.2 |
| Oc1cc[nH]n1 + chlorine, ClCl -> Oc1cc(Cl)[nH]n1 + hydrogen chloride, Cl | -110.5 | -109.0 | 19.1 |
| Oc1cc[nH]n1 + chlorine, ClCl -> Oc1n[nH]cc1Cl + hydrogen chloride, Cl | -102.6 | -101.3 | 17.7 |
| Sc1ccn[nH]1 + chlorine, ClCl -> Sc1cc(Cl)n[nH]1 + hydrogen chloride, Cl | -114.4 | -112.8 | 19.8 |
| Sc1ccn[nH]1 + nitric acid, O[N+](=O)[O-] -> O=[N+]([O-])c1cn[nH]c1S + water, O | -118.8 | -111.7 | 19.6 |
| Sc1ccn[nH]1 + nitric acid, O[N+](=O)[O-] -> O=[N+]([O-])c1cc(S)[nH]n1 + water, O | -107.6 | -102.9 | 18.0 |
| Sc1ccn[nH]1 + chlorine, ClCl -> Sc1[nH]ncc1Cl + hydrogen chloride, Cl | -107.6 | -106.4 | 18.6 |
| [SiH3]c1ccn[nH]1 + chlorine, ClCl -> [SiH3]c1cc(Cl)n[nH]1 + hydrogen chloride, Cl | -114.5 | -112.7 | 19.7 |
| [SiH3]c1ccn[nH]1 + chlorine, ClCl -> [SiH3]c1[nH]ncc1Cl + hydrogen chloride, Cl | -112.3 | -109.8 | 19.2 |
| [SiH3]c1ccn[nH]1 + nitric acid, O[N+](=O)[O-] -> O=[N+]([O-])c1cn[nH]c1[SiH3] + water, O | -127.7 | -118.2 | 20.7 |
| [SiH3]c1ccn[nH]1 + nitric acid, O[N+](=O)[O-] -> O=[N+]([O-])c1cc([SiH3])[nH]n1 + water, O | -108.8 | -103.9 | 18.2 |